Reaction enthalpies from bond strengths (computed, isolated molecules, 298.15 K, bond dissociation enthalpies in kcal/mol, machine-learned potential, ±0.5 kcal/mol):

Cc1nsc(CCO)n1 + hydrogen, [H][H] -> OCCc1ncns1 + methane, C
Broken: C-C in Cc1nsc(CCO)n1 108.0, H-H in hydrogen, [H][H] 104.1
Formed: C-H in OCCc1ncns1 113.7, C-H in methane, C 104.7
ΔH = 212.1 - 218.4 = -6.3 kcal/mol